**Conformers, computed (gas phase, atoms numbered as in the SMILES, hydrogens last, machine-learned potential, ±0.4 kJ/mol)**

**N#CC[C@@H]1COC(=O)[C@@H]1C1CCC1**

{"conformer": "1", "shape": "C2-C3-C4-C5 -66°; C7-C9-C10-C11 177°", "delta_e_kj_per_mol": 0.00}
{"conformer": "2", "shape": "C2-C3-C4-C5 180°; C7-C9-C10-C11 -47°", "delta_e_kj_per_mol": 2.72}
{"conformer": "3", "shape": "C2-C3-C4-C5 -66°; C7-C9-C10-C11 176°", "delta_e_kj_per_mol": 2.85}
{"conformer": "4", "shape": "C2-C3-C4-C5 -168°; C7-C9-C10-C11 -41°", "delta_e_kj_per_mol": 5.38}
{"conformer": "5", "shape": "C2-C3-C4-C5 46°; C7-C9-C10-C11 67°", "delta_e_kj_per_mol": 6.82}

**CNCC(C)=O**

{"conformer": "1", "shape": "C1-N2-C3-C4 -73°; N2-C3-C4-C5 170°", "delta_e_kj_per_mol": 0.00}
{"conformer": "2", "shape": "C1-N2-C3-C4 158°; N2-C3-C4-C5 162°", "delta_e_kj_per_mol": 0.85}
{"conformer": "3", "shape": "C1-N2-C3-C4 -78°; N2-C3-C4-C5 -37°", "delta_e_kj_per_mol": 4.64}
{"conformer": "4", "shape": "C1-N2-C3-C4 -176°; N2-C3-C4-C5 74°", "delta_e_kj_per_mol": 8.11}
{"conformer": "5", "shape": "C1-N2-C3-C4 60°; N2-C3-C4-C5 48°", "delta_e_kj_per_mol": 9.42}